Calculated enthalpies of isomers of C3H6BNO4 (gas phase, 298.15 K, ±0.19 kcal/mol):

isomer	enthalpy above the lowest of these (kcal/mol)
O=[N+]([O-])C/C=C\B(O)O	0.0
O=[N+]([O-])C/C=C/B(O)O	1.8